**Electron affinities of radicals (computed, gas phase, 298.15 K, ±1.9 kJ/mol)**

radical: anion; electron affinity (kJ/mol)
CSCCC(C)[NH]: CSCCC(C)[NH-]; 106.2
CSCC[C](C)C=O: CSCC[C-](C)C=O; 170.6